Bond dissociation enthalpy by substituent (computed, gas phase, 298.15 K, machine-learned potential, ±0.02 eV):

substituent	molecule	product	bond dissociation enthalpy (eV)
carbamoyl	CC(=O)Cc1cccc(C(N)=O)c1	CC(=O)Cc1[c]c(C(N)=O)ccc1 + [H]	4.836
2-thienyl	CC(=O)Cc1cccc(-c2cccs2)c1	CC(=O)Cc1[c]c(-c2cccs2)ccc1 + [H]	4.883
methoxymethyl	COCc1cccc(CC(C)=O)c1	COCc1[c]c(CC(C)=O)ccc1 + [H]	4.894
chloromethyl	CC(=O)Cc1cccc(CCl)c1	CC(=O)Cc1[c]c(CCl)ccc1 + [H]	4.904
dimethoxyphosphoryl	COP(=O)(OC)c1cccc(CC(C)=O)c1	COP(=O)(OC)c1[c]c(CC(C)=O)ccc1 + [H]	4.910
phosphono	CC(=O)Cc1cccc(P(=O)(O)O)c1	CC(=O)Cc1[c]c(P(=O)(O)O)ccc1 + [H]	4.915
acetoxy	CC(=O)Cc1cccc(OC(C)=O)c1	CC(=O)Cc1[c]c(OC(C)=O)ccc1 + [H]	4.918
bromo	CC(=O)Cc1cccc(Br)c1	CC(=O)Cc1[c]c(Br)ccc1 + [H]	4.939
hydroperoxy	CC(=O)Cc1cccc(OO)c1	CC(=O)Cc1[c]c(OO)ccc1 + [H]	4.988

substituent	molecule	product	bond dissociation enthalpy (eV)
carboxy	O=CC(=O)C(=O)O	O=[C]C(=O)C(=O)O + [H]	3.413
dihydroxyboryl	O=CC(=O)B(O)O	O=[C]C(=O)B(O)O + [H]	3.513
oxiranyl	O=CC(=O)C1CO1	O=[C]C(=O)C1CO1 + [H]	3.747
cyano	N#CC(=O)C=O	N#CC(=O)[C]=O + [H]	3.747
4-nitrophenyl	O=CC(=O)c1ccc([N+](=O)[O-])cc1	O=[C]C(=O)c1ccc([N+](=O)[O-])cc1 + [H]	3.754
cyclobutyl	O=CC(=O)C1CCC1	O=[C]C(=O)C1CCC1 + [H]	3.820
aminomethyl	NCC(=O)C=O	NCC(=O)[C]=O + [H]	3.821
propynyl	CC#CC(=O)C=O	CC#CC(=O)[C]=O + [H]	3.822
allyl	C=CCC(=O)C=O	C=CCC(=O)[C]=O + [H]	3.829
cyclopropyl	O=CC(=O)C1CC1	O=[C]C(=O)C1CC1 + [H]	3.844
chloro	O=CC(=O)Cl	O=[C]C(=O)Cl + [H]	3.868
mercapto	O=CC(=O)S	O=[C]C(=O)S + [H]	3.979

substituent	molecule	product	bond dissociation enthalpy (eV)
trimethylsilyl	COc1ccc(CP[Si](C)(C)C)cc1	COc1ccc([CH]P[Si](C)(C)C)cc1 + [H]	3.662
H	COc1ccc(CP)cc1	COc1ccc([CH]P)cc1 + [H]	3.743
formyl	COc1ccc(CPC=O)cc1	COc1ccc([CH]PC=O)cc1 + [H]	3.764
2-thienyl	COc1ccc(CPc2cccs2)cc1	COc1ccc([CH]Pc2cccs2)cc1 + [H]	3.773
trifluoromethoxy	COc1ccc(CPOC(F)(F)F)cc1	COc1ccc([CH]POC(F)(F)F)cc1 + [H]	3.780
acetyl	COc1ccc(CPC(C)=O)cc1	COc1ccc([CH]PC(C)=O)cc1 + [H]	3.782
propynyl	CC#CPCc1ccc(OC)cc1	CC#CP[CH]c1ccc(OC)cc1 + [H]	3.807